Vibrations, computed (isolated molecules, harmonic)

CNc1ncc(NS(=O)(=O)c2nncs2)cc1C#N, C9H8N6O2S2:

Frequencies (harmonic, cm-1): 16, 22, 50, 57, 73, 101, 119, 132, 139, 146, 182, 201, 253, 294, 322, 328, 370, 376, 400, 427, 445, 465, 505, 515, 531, 563, 584, 612, 632, 648, 656, 674, 743, 777, 784, 821, 838, 901, 916, 948, 974, 999, 1043, 1090, 1123, 1136, 1163, 1182, 1217, 1245, 1250, 1269, 1315, 1366, 1376, 1420, 1432, 1447, 1449, 1466, 1488, 1503, 1524, 1572, 1628, 1662, 2267, 3051, 3118, 3156, 3192, 3202, 3245, 3567, 3651
Zero-point energy: 114.9 kcal/mol
Entropy at 298.15 K (vibrations below 60 cm^-1 counted as 60): 571.9 J/(mol K)
Rotational constants (GHz): 0.514, 0.216, 0.184

CNc1ncc2ncncc2c1NN, C8H10N6:

Frequencies (harmonic, cm-1): 63, 82, 109, 142, 170, 183, 198, 243, 269, 316, 369, 393, 445, 458, 488, 546, 566, 597, 626, 689, 717, 744, 798, 811, 837, 906, 919, 922, 956, 978, 990, 1072, 1118, 1118, 1156, 1170, 1199, 1210, 1285, 1311, 1327, 1359, 1396, 1406, 1420, 1448, 1464, 1470, 1493, 1514, 1528, 1542, 1592, 1623, 1657, 1693, 3032, 3117, 3149, 3155, 3183, 3199, 3443, 3547, 3569, 3577
Zero-point energy: 120.2 kcal/mol
Entropy at 298.15 K (vibrations below 60 cm^-1 counted as 60): 451.7 J/(mol K)
Rotational constants (GHz): 1.274, 0.552, 0.398

CNc1nccc([C@@H](N)NC(C)=O)n1, C8H13N5O:

Frequencies (harmonic, cm-1): 28, 46, 62, 70, 87, 124, 133, 159, 184, 204, 249, 303, 337, 386, 402, 442, 467, 505, 524, 538, 566, 638, 656, 670, 716, 788, 818, 851, 905, 956, 987, 1005, 1010, 1018, 1061, 1089, 1099, 1129, 1162, 1165, 1197, 1212, 1245, 1256, 1269, 1326, 1381, 1404, 1417, 1431, 1458, 1480, 1490, 1491, 1500, 1526, 1533, 1581, 1627, 1635, 1669, 1731, 3036, 3037, 3057, 3100, 3140, 3147, 3150, 3174, 3244, 3492, 3580, 3596, 3676
Zero-point energy: 139.8 kcal/mol
Entropy at 298.15 K (vibrations below 60 cm^-1 counted as 60): 507.8 J/(mol K)
Rotational constants (GHz): 1.087, 0.442, 0.321

CNc1nccc(O[C@@]2(B(O)O)C[C@H](NO)CCO2)c1CB(O)O, C12H21B2N3O7:

Frequencies (harmonic, cm-1): 25, 31, 48, 62, 67, 78, 84, 102, 108, 120, 121, 145, 164, 169, 188, 204, 222, 233, 249, 279, 296, 303, 309, 333, 343, 354, 373, 381, 450, 459, 474, 487, 505, 513, 520, 529, 541, 548, 560, 602, 619, 649, 659, 670, 710, 720, 743, 768, 794, 814, 826, 831, 847, 860, 875, 904, 927, 976, 977, 978, 1011, 1017, 1022, 1031, 1043, 1077, 1088, 1094, 1103, 1118, 1126, 1139, 1156, 1164, 1175, 1190, 1195, 1215, 1220, 1244, 1280, 1291, 1298, 1314, 1318, 1337, 1354, 1370, 1373, 1386, 1409, 1414, 1417, 1437, 1452, 1460, 1466, 1473, 1477, 1487, 1492, 1497, 1510, 1512, 1523, 1559, 1627, 1646, 3003, 3023, 3026, 3034, 3044, 3071, 3072, 3109, 3112, 3112, 3123, 3149, 3171, 3236, 3449, 3668, 3769, 3814, 3838, 3843, 3907
Zero-point energy: 228.6 kcal/mol
Entropy at 298.15 K (vibrations below 60 cm^-1 counted as 60): 684.5 J/(mol K)
Rotational constants (GHz): 0.354, 0.158, 0.137